Bond lengths and angles (calculated, isolated molecules, atoms numbered as in the SMILES, hydrogens last)

**N#CC[C@@H](O)/C=C\Cc1ccccc1**

bond,length (Å)
N1#C2,1.156
C2-C3,1.460
C3-C4,1.529
C4-O5,1.424
C4-C6,1.496
C6=C7,1.336
C7-C8,1.503
C8-C9,1.511
C9:C10,1.395
C10:C11,1.390
C11:C12,1.392
C12:C13,1.390
C13:C14,1.392
C14:C9,1.393

angle,value (degrees)
N1-C2-C3,178.0
C2-C3-C4,111.3
C3-C4-O5,104.2
C3-C4-C6,112.2
O5-C4-C6,110.7
C4-C6-C7,127.1
C6-C7-C8,128.0
C7-C8-C9,111.1
C8-C9-C10,120.3
C8-C9-C14,120.7
C10-C9-C14,119.0
C9-C10-C11,120.4
C10-C11-C12,120.3
C11-C12-C13,119.7

**N#CC[C@@H](O)/C=C\Cl**

bond,length (Å)
N1#C2,1.156
C2-C3,1.461
C3-C4,1.538
C4-O5,1.413
C4-C6,1.495
C6=C7,1.328
C7-Cl8,1.728

angle,value (degrees)
N1-C2-C3,175.8
C2-C3-C4,109.9
C3-C4-O5,111.1
C3-C4-C6,110.1
O5-C4-C6,106.6
C4-C6-C7,125.3
C6-C7-Cl8,122.8

**N#CC[C@@H](O)/C=C/c1ccncc1**

bond,length (Å)
N1#C2,1.156
C2-C3,1.460
C3-C4,1.529
C4-O5,1.421
C4-C6,1.495
C6=C7,1.336
C7-C8,1.467
C8:C9,1.393
C9:C10,1.390
C10:N11,1.333
N11:C12,1.338
C12:C13,1.386
C13:C8,1.396

angle,value (degrees)
N1-C2-C3,178.3
C2-C3-C4,111.4
C3-C4-O5,104.4
C3-C4-C6,112.2
O5-C4-C6,111.4
C4-C6-C7,122.9
C6-C7-C8,126.1
C7-C8-C9,119.6
C7-C8-C13,123.5
C9-C8-C13,116.9
C8-C9-C10,119.5
C9-C10-N11,123.8
C10-N11-C12,116.5
N11-C12-C13,124.1

**N#CC[C@@H](O)/C=C\c1ccncc1**

bond,length (Å)
N1#C2,1.156
C2-C3,1.460
C3-C4,1.528
C4-O5,1.423
C4-C6,1.497
C6=C7,1.338
C7-C8,1.475
C8:C9,1.394
C9:C10,1.391
C10:N11,1.334
N11:C12,1.336
C12:C13,1.387
C13:C8,1.396

angle,value (degrees)
N1-C2-C3,177.9
C2-C3-C4,111.8
C3-C4-O5,103.8
C3-C4-C6,112.4
O5-C4-C6,109.9
C4-C6-C7,126.9
C6-C7-C8,127.0
C7-C8-C9,123.2
C7-C8-C13,119.6
C9-C8-C13,117.2
C8-C9-C10,118.9
C9-C10-N11,124.1
C10-N11-C12,116.6
N11-C12-C13,123.8

**N#CC/C=C\[C@@H](N)O**

bond,length (Å)
N1#C2,1.157
C2-C3,1.465
C3-C4,1.510
C4=C5,1.335
C5-C6,1.507
C6-N7,1.438
C6-O8,1.427

angle,value (degrees)
N1-C2-C3,177.8
C2-C3-C4,111.1
C3-C4-C5,127.6
C4-C5-C6,129.6
C5-C6-N7,112.2
C5-C6-O8,109.3
N7-C6-O8,114.3

**N#CC/C=C/[C@@H](O)B(O)O**

bond,length (Å)
N1#C2,1.156
C2-C3,1.466
C3-C4,1.503
C4=C5,1.332
C5-C6,1.496
C6-O7,1.438
C6-B8,1.591
B8-O9,1.357
B8-O10,1.354

angle,value (degrees)
N1-C2-C3,178.7
C2-C3-C4,111.5
C3-C4-C5,123.3
C4-C5-C6,123.6
C5-C6-O7,110.9
C5-C6-B8,113.0
O7-C6-B8,105.7
C6-B8-O9,118.8
C6-B8-O10,120.2
O9-B8-O10,121.0